Calculated geometry and vibrations of CC(=S)OCCF, C4H7FOS (isolated molecules, Å, at the energy minimum)

14
CC(=S)OCCF
H -1.285 -1.329 -2.012
H -2.854 -0.565 -1.661
C 2.112 0.386 0.762
F 2.645 -0.835 0.391
H 0.246 1.165 1.470
C -1.317 -0.168 -0.238
C -1.779 -0.434 -1.636
H -1.488 0.397 -2.278
O 0.004 0.012 -0.228
S -2.282 -0.108 1.074
C 0.643 0.251 1.027
H 2.618 0.715 1.668
H 0.437 -0.578 1.703
H 2.301 1.093 -0.044

Frequencies (harmonic, cm-1): 53, 86, 98, 182, 204, 291, 377, 476, 531, 567, 740, 895, 902, 1023, 1039, 1099, 1122, 1141, 1264, 1268, 1300, 1320, 1398, 1409, 1444, 1486, 1487, 1492, 1508, 3052, 3060, 3070, 3117, 3122, 3130, 3182
Zero-point energy: 68.5 kcal/mol
Entropy at 298.15 K (vibrations below 60 cm^-1 counted as 60): 379.0 J/(mol K)
Rotational constants (GHz): 4.166, 1.106, 0.934